Calculated forces (±0.00018 hartree/bohr), one bond to hydrogen stretched or pressed. Atoms in the order of the SMILES, hydrogens last

molecule                     bond    relaxed length (bohr)  length (bohr)  force on H, away from its neighbour (hartree/bohr)  energy above the relaxed shape (hartree)
N#CC[C@H]1CC[C@H]1[SiH3]     C6–H14  2.058                  1.812          0.1233                                              0.0133
NCNC(=O)CO[N+](=O)[O-]       C2–H14  2.055                  1.807          0.1256                                              0.0136
CC(=O)OC(=O)CN(C)C           C9–H17  2.078                  1.828          0.1176                                              0.0129
F[C@H]1CC[C@H](OC(F)(F)F)C1  C4–H15  2.060                  2.678          -0.0871                                             0.0364